**Computed conformers (gas phase, atoms numbered as in the SMILES, hydrogens last, from a machine-learned potential, ±0.004 eV)**

**CP(C)[C@@H]1CCCC[C@@H](/N=C\[C@@H]2COC[C@H]2S(C)(=O)=O)CC1**

conformer,shape,relative energy (eV)
1,C1-P2-C4-C5 46°; C8-C9-N10-C11 -156°; N10-C11-C12-C13 -139°; C15-C16-S17-C18 -60°,0.000
2,C1-P2-C4-C5 69°; C8-C9-N10-C11 -113°; N10-C11-C12-C13 -135°; C15-C16-S17-C18 54°,0.023
3,C1-P2-C4-C5 68°; C8-C9-N10-C11 -105°; N10-C11-C12-C13 -146°; C15-C16-S17-C18 54°,0.026
4,C1-P2-C4-C5 -65°; C8-C9-N10-C11 -128°; N10-C11-C12-C13 -134°; C15-C16-S17-C18 55°,0.031
5,C1-P2-C4-C5 -69°; C8-C9-N10-C11 -124°; N10-C11-C12-C13 -160°; C15-C16-S17-C18 -64°,0.072

**CP(C)[C@@H]1CCCC[C@@H](/N=C\[C@H]2COC[C@@H]2S(C)(=O)=O)CC1**

conformer,shape,relative energy (eV)
1,C1-P2-C4-C5 -161°; C8-C9-N10-C11 -148°; N10-C11-C12-C13 99°; C15-C16-S17-C18 173°,0.000
2,C1-P2-C4-C5 -64°; C8-C9-N10-C11 -96°; N10-C11-C12-C13 147°; C15-C16-S17-C18 63°,0.086
3,C1-P2-C4-C5 -162°; C8-C9-N10-C11 -94°; N10-C11-C12-C13 146°; C15-C16-S17-C18 62°,0.137
4,C1-P2-C4-C5 44°; C8-C9-N10-C11 -144°; N10-C11-C12-C13 109°; C15-C16-S17-C18 167°,0.146
5,C1-P2-C4-C5 -169°; C8-C9-N10-C11 -149°; N10-C11-C12-C13 109°; C15-C16-S17-C18 59°,0.157

**O=C(c1ccc2nc[nH]c2c1)c1ccncc1OC(F)(F)F**

conformer,shape,relative energy (eV)
1,O1-C2-C3-C4 159°; O1-C2-C12-C13 -46°; C16-C17-O18-C19 92°; C17-O18-C19-F20 -63°,0.000
2,O1-C2-C3-C4 -166°; O1-C2-C12-C13 56°; C16-C17-O18-C19 37°; C17-O18-C19-F20 45°,0.024
3,O1-C2-C3-C4 15°; O1-C2-C12-C13 53°; C16-C17-O18-C19 41°; C17-O18-C19-F20 163°,0.028
4,O1-C2-C3-C4 -165°; O1-C2-C12-C13 -122°; C16-C17-O18-C19 -93°; C17-O18-C19-F20 -59°,0.031
5,O1-C2-C3-C4 -165°; O1-C2-C12-C13 -123°; C16-C17-O18-C19 69°; C17-O18-C19-F20 -73°,0.058